Calculated bond dissociation enthalpies (isolated molecules, 298.15 K, ±2 kJ/mol)

CCc1cnc(C#N)nc1:

bond: radicals formed; bond dissociation enthalpy (kJ/mol)
- C-C: methyl radical ([CH3]) + [CH2]c1cnc(C#N)nc1; 326.1
- C-C: ethyl radical ([CH2]C) + N#Cc1nc[c]cn1; 442.5
- C-C: CCc1cn[c]nc1 + [C]#N; 525.9
- C-H: [CH2]Cc1cnc(C#N)nc1 + hydrogen atom ([H]); 427.1
- C-H: C[CH]c1cnc(C#N)nc1 + hydrogen atom ([H]); 364.7
- C-H: CCc1[c]nc(C#N)nc1 + hydrogen atom ([H]); 448.9

CCc1cnc(C(=O)O)nc1:

- C-C: methyl radical ([CH3]) + [CH2]c1cnc(C(=O)O)nc1; 327.1
- C-C: ethyl radical ([CH2]C) + O=C(O)c1nc[c]cn1; 442.7
- C-C: CCc1cn[c]nc1 + O=[C]O; 415.9
- C-O: CCc1cnc([C]=O)nc1 + hydroxyl radical ([OH]); 460.6
- C-H: [CH2]Cc1cnc(C(=O)O)nc1 + hydrogen atom ([H]); 427.3
- C-H: C[CH]c1cnc(C(=O)O)nc1 + hydrogen atom ([H]); 366.0
- C-H: CCc1[c]nc(C(=O)O)nc1 + hydrogen atom ([H]); 446.5
- O-H: CCc1cnc(C([O])=O)nc1 + hydrogen atom ([H]); 460.4

CCc1cnc(C(C)=O)nc1:

- C-C: methyl radical ([CH3]) + [CH2]c1cnc(C(C)=O)nc1; 324.9
- C-C: ethyl radical ([CH2]C) + CC(=O)c1nc[c]cn1; 439.1
- C-C: CCc1cn[c]nc1 + acetyl radical (C[C]=O); 382.3
- C-C: CCc1cnc([C]=O)nc1 + methyl radical ([CH3]); 361.8
- C-H: [CH2]Cc1cnc(C(C)=O)nc1 + hydrogen atom ([H]); 426.7
- C-H: C[CH]c1cnc(C(C)=O)nc1 + hydrogen atom ([H]); 364.8
- C-H: CCc1[c]nc(C(C)=O)nc1 + hydrogen atom ([H]); 442.1
- C-H: [CH2]C(=O)c1ncc(CC)cn1 + hydrogen atom ([H]); 399.5

CCc1cnc(C(N)=O)nc1:

- C-C: methyl radical ([CH3]) + [CH2]c1cnc(C(N)=O)nc1; 326.2
- C-C: ethyl radical ([CH2]C) + NC(=O)c1nc[c]cn1; 439.8
- C-C: CCc1cn[c]nc1 + N[C]=O; 404.5
- C-N: CCc1cnc([C]=O)nc1 + amino radical ([NH2]); 427.4
- C-H: [CH2]Cc1cnc(C(N)=O)nc1 + hydrogen atom ([H]); 426.8
- C-H: C[CH]c1cnc(C(N)=O)nc1 + hydrogen atom ([H]); 366.1
- C-H: CCc1[c]nc(C(N)=O)nc1 + hydrogen atom ([H]); 443.4
- N-H: CCc1cnc(C([NH])=O)nc1 + hydrogen atom ([H]); 482.2

CCc1cnc(C2CC2)nc1:

- C-C: methyl radical ([CH3]) + [CH2]c1cnc(C2CC2)nc1; 326.1
- C-C: ethyl radical ([CH2]C) + [c]1cnc(C2CC2)nc1; 437.2
- C-C: CCc1cn[c]nc1 + [CH]1CC1; 475.2
- C-H: [CH2]Cc1cnc(C2CC2)nc1 + hydrogen atom ([H]); 426.2
- C-H: C[CH]c1cnc(C2CC2)nc1 + hydrogen atom ([H]); 367.4
- C-H: CCc1[c]nc(C2CC2)nc1 + hydrogen atom ([H]); 441.1
- C-H: CCc1cnc([C]2CC2)nc1 + hydrogen atom ([H]); 431.6
- C-H: CCc1cnc(C2[CH]C2)nc1 + hydrogen atom ([H]); 456.1

CCc1cnc(CC)nc1:

- C-C: methyl radical ([CH3]) + [CH2]c1cnc(CC)nc1; 327.3
- C-C: ethyl radical ([CH2]C) + CCc1nc[c]cn1; 436.5
- C-C: CCc1cn[c]nc1 + ethyl radical ([CH2]C); 425.1
- C-C: [CH2]c1ncc(CC)cn1 + methyl radical ([CH3]); 335.1
- C-H: [CH2]Cc1cnc(CC)nc1 + hydrogen atom ([H]); 426.3
- C-H: C[CH]c1cnc(CC)nc1 + hydrogen atom ([H]); 368.3
- C-H: CCc1[c]nc(CC)nc1 + hydrogen atom ([H]); 441.3
- C-H: C[CH]c1ncc(CC)cn1 + hydrogen atom ([H]); 369.5
- C-H: [CH2]Cc1ncc(CC)cn1 + hydrogen atom ([H]); 427.6

CCc1cnc(OC(C)=O)nc1:

- C-C: methyl radical ([CH3]) + [CH2]c1cnc(OC(C)=O)nc1; 329.7
- C-C: ethyl radical ([CH2]C) + CC(=O)Oc1nc[c]cn1; 441.5
- C-O: CCc1cn[c]nc1 + CC([O])=O; 423.3
- C-O: CCc1cnc([O])nc1 + acetyl radical (C[C]=O); 354.7
- C-C: CCc1cnc(O[C]=O)nc1 + methyl radical ([CH3]); 389.8
- C-H: [CH2]Cc1cnc(OC(C)=O)nc1 + hydrogen atom ([H]); 426.4
- C-H: C[CH]c1cnc(OC(C)=O)nc1 + hydrogen atom ([H]); 369.7
- C-H: CCc1[c]nc(OC(C)=O)nc1 + hydrogen atom ([H]); 448.1
- C-H: [CH2]C(=O)Oc1ncc(CC)cn1 + hydrogen atom ([H]); 413.3

CCc1cnc(OC)nc1:

- C-C: methyl radical ([CH3]) + [CH2]c1cnc(OC)nc1; 327.5
- C-C: ethyl radical ([CH2]C) + COc1nc[c]cn1; 440.5
- C-O: CCc1cn[c]nc1 + methoxy radical (C[O]); 448.2
- C-O: CCc1cnc([O])nc1 + methyl radical ([CH3]); 325.4
- C-H: [CH2]Cc1cnc(OC)nc1 + hydrogen atom ([H]); 425.7
- C-H: C[CH]c1cnc(OC)nc1 + hydrogen atom ([H]); 368.6
- C-H: CCc1[c]nc(OC)nc1 + hydrogen atom ([H]); 442.7
- C-H: [CH2]Oc1ncc(CC)cn1 + hydrogen atom ([H]); 412.7